Bonds broken and formed, calculated (gas phase, 298.15 K, bond dissociation enthalpies in kcal/mol, ±0.5 kcal/mol)

O=C1CCCN1O + chloromethane (CCl) → methane (C) + O=C1CC(Cl)CN1O
Broken: H-C in O=C1CCCN1O 99.1, C-Cl in chloromethane (CCl) 83.6
Formed: H-C in methane (C) 104.7, C-Cl in O=C1CC(Cl)CN1O 81.8
ΔH = 182.7 - 186.5 = -3.8 kcal/mol